**Enthalpies of isomers (calculated, gas phase, 298.15 K, machine-learned potential, ±1 kJ/mol)**

C9H15N3S:

isomer	ΔH relative to the lowest isomer listed (kJ/mol)
C[C@@H]1CC[C@H](CNc2nncs2)C1	0
C[C@@H]1CC[C@@H](CNc2nncs2)C1	1

C13H11NO:

isomer	ΔH relative to the lowest isomer listed (kJ/mol)
N#Cc1ccc(/C=C/[C@@H]2C[C@H]2C=O)cc1	0
N#Cc1ccc(/C=C/[C@@H]2C[C@@H]2C=O)cc1	2
N#Cc1ccc(/C=C\[C@@H]2C[C@H]2C=O)cc1	7
N#Cc1ccc(/C=C\[C@@H]2C[C@@H]2C=O)cc1	13